Geometry and vibrations (computed, isolated molecules, Å, at the energy minimum)

C#CC/C=C/C=C, C7H8

Harmonic vibrations (cm^-1): 97, 103, 159, 218, 252, 323, 384, 466, 635, 644, 648, 658, 818, 878, 922, 965, 969, 978, 1035, 1053, 1189, 1239, 1278, 1317, 1335, 1365, 1457, 1473, 1654, 1714, 2180, 3031, 3061, 3147, 3151, 3155, 3164, 3245, 3465
Zero-point energy: 76.9 kcal/mol
Entropy at 298.15 K (vibrations below 60 cm^-1 counted as 60): 361.7 J/(mol K)
Rotational constants (GHz): 5.861, 1.305, 1.074

15
C#CC/C=C/C=C
H 1.77 3.53 0.53
C 1.30 0.45 -1.51
H -1.88 -0.33 2.46
H -1.44 -2.26 0.12
H -0.23 0.52 0.79
C 1.48 1.66 -0.71
H 0.17 -1.44 -1.52
H 0.98 0.73 -2.51
C -1.31 -1.37 0.71
C 0.31 -0.53 -0.93
C -0.37 -0.38 0.20
H -2.68 -1.97 2.20
C 1.63 2.65 -0.04
C -1.99 -1.22 1.85
H 2.26 -0.04 -1.63

C#CC/C=C/C=C/C(C)(C)C, C11H16

Harmonic vibrations (cm^-1): 35, 63, 67, 124, 137, 198, 237, 255, 278, 279, 292, 310, 324, 351, 356, 401, 474, 474, 530, 642, 653, 679, 773, 776, 874, 884, 946, 947, 961, 961, 964, 970, 1023, 1046, 1050, 1057, 1166, 1215, 1238, 1244, 1261, 1314, 1325, 1337, 1344, 1373, 1396, 1401, 1427, 1473, 1486, 1491, 1494, 1510, 1510, 1526, 1674, 1718, 2178, 3024, 3026, 3029, 3031, 3058, 3100, 3102, 3107, 3108, 3111, 3111, 3114, 3148, 3155, 3163, 3464
Zero-point energy: 147.7 kcal/mol
Entropy at 298.15 K (vibrations below 60 cm^-1 counted as 60): 470.9 J/(mol K)
Rotational constants (GHz): 2.503, 0.379, 0.355

27
C#CC/C=C/C=C/C(C)(C)C
H -3.71 -1.08 -0.38
H -1.77 -1.99 1.82
H -2.85 0.02 0.70
C -2.79 -0.51 -0.25
H 2.06 0.54 0.20
C -0.29 -0.73 -0.11
H 2.83 3.96 -0.21
C -1.56 -2.19 -1.62
H 5.65 0.92 0.48
C 2.71 3.20 0.57
H -2.64 -3.07 0.72
C 4.81 1.56 0.51
H 0.52 3.17 0.41
H -2.48 -2.77 -1.76
H -0.72 -2.88 -1.67
C -0.11 0.59 0.06
C 1.20 1.20 0.22
C -1.73 -2.48 0.85
H -1.48 -1.49 -2.45
H -0.89 -3.17 0.85
C -1.60 -1.45 -0.28
H 0.59 -1.37 -0.12
H -0.96 1.25 0.08
C 3.86 2.31 0.53
H -2.74 0.22 -1.05
C 1.38 2.51 0.39
H 2.71 3.74 1.51

C#CC/C=C\C=C/C(C)(C)C, C11H16

Harmonic vibrations (cm^-1): 17, 28, 77, 117, 172, 198, 209, 241, 242, 284, 296, 315, 338, 382, 390, 404, 488, 529, 579, 643, 652, 699, 730, 758, 798, 909, 930, 949, 949, 960, 962, 979, 1006, 1014, 1056, 1057, 1118, 1222, 1246, 1248, 1261, 1287, 1316, 1328, 1395, 1402, 1404, 1433, 1469, 1476, 1486, 1492, 1492, 1510, 1511, 1525, 1639, 1700, 2178, 3025, 3031, 3034, 3037, 3102, 3103, 3105, 3109, 3110, 3128, 3130, 3134, 3167, 3171, 3204, 3466
Zero-point energy: 148.0 kcal/mol
Entropy at 298.15 K (vibrations below 60 cm^-1 counted as 60): 467.5 J/(mol K)
Rotational constants (GHz): 3.002, 0.384, 0.383

27
C#CC/C=C\C=C/C(C)(C)C
C 0.37 -0.56 -1.01
C 0.43 -1.26 -2.15
C 1.57 0.29 2.03
C 0.43 2.24 0.93
C -1.36 -1.67 -5.14
H 1.28 -1.12 -2.80
H 1.12 2.93 1.43
C -0.77 0.05 1.14
C -1.03 -1.94 -4.01
H 0.35 2.11 3.63
H -1.67 -0.12 1.73
C 0.23 0.99 1.78
H -0.16 -3.25 -2.64
H -0.52 2.76 0.78
H -1.46 -2.29 -1.99
C -0.59 -2.25 -2.65
C -0.70 -0.61 -0.03
H 2.05 -0.01 1.10
H 1.20 0.10 -0.81
H 0.84 2.01 -0.05
H 2.25 0.97 2.55
C -0.33 1.42 3.14
H -1.67 -1.43 -6.12
H -1.29 1.93 3.02
H -1.55 -1.24 -0.27
H -0.48 0.56 3.79
H 1.44 -0.60 2.64